**Bonds broken and formed, computed (isolated molecules, 298.15 K, bond dissociation enthalpies in kJ/mol, from a machine-learned potential, ±2 kJ/mol)**

COC(=O)C(N)C(=O)OCF + C -> CCOC(=O)C(N)C(=O)OC + F; broken C-F in COC(=O)C(N)C(=O)OCF 481.2, C-H in C 438.0; formed C-C in CCOC(=O)C(N)C(=O)OC 381.1, F-H in F 570.3; ΔH 919.2 - 951.4 = -32.2 kJ/mol